Calculated conformers (isolated molecules, atoms numbered as in the SMILES, hydrogens last, machine-learned potential, ±0.004 eV):

CC(C)/C=C(/Cl)C1CC1:

conformer: shape, energy above the lowest (eV)
1: C1-C2-C4-C5 -118°; C4-C5-C7-C8 119°, 0.000
2: C1-C2-C4-C5 24°; C4-C5-C7-C8 -144°, 0.126
3: C1-C2-C4-C5 119°; C4-C5-C7-C8 36°, 0.126
4: C1-C2-C4-C5 -30°; C4-C5-C7-C8 -63°, 0.171

CC(C)/C=C(/N)C1CC1:

1: C1-C2-C4-C5 -123°; C4-C5-N6-H18 -146°; C4-C5-C7-C8 -70°, 0.000
2: C1-C2-C4-C5 53°; C4-C5-N6-H18 -130°; C4-C5-C7-C8 -118°, 0.105
3: C1-C2-C4-C5 -108°; C4-C5-N6-H18 140°; C4-C5-C7-C8 33°, 0.119
4: C1-C2-C4-C5 -40°; C4-C5-N6-H18 -14°; C4-C5-C7-C8 -155°, 0.146

CC(C)/C=C(\N)C1CC1:

1: C1-C2-C4-C5 -154°; C4-C5-N6-H18 146°; C4-C5-C7-C8 -28°, 0.000
2: C1-C2-C4-C5 -88°; C4-C5-N6-H18 23°; C4-C5-C7-C8 143°, 0.046
3: C1-C2-C4-C5 -66°; C4-C5-N6-H18 21°; C4-C5-C7-C8 -30°, 0.120
4: C1-C2-C4-C5 68°; C4-C5-N6-H18 -30°; C4-C5-C7-C8 -104°, 0.141
5: C1-C2-C4-C5 35°; C4-C5-N6-H18 -150°; C4-C5-C7-C8 31°, 0.144

CC(C)/C=C(/OC(F)(F)F)C1CC1:

1: C1-C2-C4-C5 117°; C4-C5-O6-C7 -65°; C5-O6-C7-F8 76°; C4-C5-C11-C12 146°, 0.000
2: C1-C2-C4-C5 -117°; C4-C5-O6-C7 91°; C5-O6-C7-F8 -67°; C4-C5-C11-C12 119°, 0.031
3: C1-C2-C4-C5 -121°; C4-C5-O6-C7 -6°; C5-O6-C7-F8 -58°; C4-C5-C11-C12 -50°, 0.055
4: C1-C2-C4-C5 127°; C4-C5-O6-C7 -120°; C5-O6-C7-F8 41°; C4-C5-C11-C12 35°, 0.081
5: C1-C2-C4-C5 -97°; C4-C5-O6-C7 97°; C5-O6-C7-F8 174°; C4-C5-C11-C12 69°, 0.182

CC(C)/C=C(/c1ccc(Cl)cc1)C1CC1:

1: C1-C2-C4-C5 -118°; C4-C5-C6-C7 -146°; C4-C5-C13-C14 -63°, 0.000
2: C1-C2-C4-C5 -111°; C4-C5-C6-C7 -144°; C4-C5-C13-C14 -137°, 0.003
3: C1-C2-C4-C5 113°; C4-C5-C6-C7 -31°; C4-C5-C13-C14 -33°, 0.060
4: C1-C2-C4-C5 -126°; C4-C5-C6-C7 -135°; C4-C5-C13-C14 -33°, 0.132

CC(C)/C=C(\c1ccc(Cl)cc1)C1CC1:

1: C1-C2-C4-C5 -116°; C4-C5-C6-C7 -121°; C4-C5-C13-C14 -27°, 0.000
2: C1-C2-C4-C5 -108°; C4-C5-C6-C7 87°; C4-C5-C13-C14 28°, 0.064
3: C1-C2-C4-C5 -94°; C4-C5-C6-C7 -104°; C4-C5-C13-C14 -96°, 0.146